Conformers (calculated, isolated molecules, atoms numbered as in the SMILES, hydrogens last, ±0.004 eV)

CS/C=C/[C@H](O)C(C)=O:

conformer	shape	ΔE (eV)
1	C1-S2-C3-C4 152°; C3-C4-C5-O6 11°; C4-C5-O6-H16 -124°; C4-C5-C7-C8 -55°; hydrogen bond O6-H···O9 1.96 Å	0.000
2	C1-S2-C3-C4 -147°; C3-C4-C5-O6 -128°; C4-C5-O6-H16 -123°; C4-C5-C7-C8 -58°; hydrogen bond O6-H···O9 1.97 Å	0.008
3	C1-S2-C3-C4 -158°; C3-C4-C5-O6 7°; C4-C5-O6-H16 -124°; C4-C5-C7-C8 -55°; hydrogen bond O6-H···O9 1.96 Å	0.009

N#C[C@H](CCC(=O)O)Oc1ccccc1:

conformer	shape	ΔE (eV)
1	C2-C3-C4-C5 179°; C3-C4-C5-C6 -68°; C4-C5-C6-O7 0°; C5-C6-O8-H21 -180°; C2-C3-O9-C10 -74°	0.000
2	C2-C3-C4-C5 62°; C3-C4-C5-C6 70°; C4-C5-C6-O7 -2°; C5-C6-O8-H21 180°; C2-C3-O9-C10 -157°	0.026
3	C2-C3-C4-C5 177°; C3-C4-C5-C6 -178°; C4-C5-C6-O7 3°; C5-C6-O8-H21 -180°; C2-C3-O9-C10 -74°	0.062
4	C2-C3-C4-C5 167°; C3-C4-C5-C6 62°; C4-C5-C6-O7 72°; C5-C6-O8-H21 177°; C2-C3-O9-C10 -80°	0.100
5	C2-C3-C4-C5 -67°; C3-C4-C5-C6 -75°; C4-C5-C6-O7 135°; C5-C6-O8-H21 -178°; C2-C3-O9-C10 -68°	0.108

COCSSCC#N:

conformer	shape	ΔE (eV)
1	C1-O2-C3-S4 -69°; O2-C3-S4-S5 -69°; C3-S4-S5-C6 -94°; S4-S5-C6-C7 62°	0.000
2	C1-O2-C3-S4 -73°; O2-C3-S4-S5 -72°; C3-S4-S5-C6 82°; S4-S5-C6-C7 176°	0.015
3	C1-O2-C3-S4 79°; O2-C3-S4-S5 -157°; C3-S4-S5-C6 94°; S4-S5-C6-C7 -64°	0.031
4	C1-O2-C3-S4 167°; O2-C3-S4-S5 -72°; C3-S4-S5-C6 79°; S4-S5-C6-C7 -100°	0.038
5	C1-O2-C3-S4 -180°; O2-C3-S4-S5 69°; C3-S4-S5-C6 -84°; S4-S5-C6-C7 -66°	0.057

O=C(O[C@H]1[C@H](CO)CNCS[C@H]2CCN[C@H](F)[C@@H]12)n1cccn1:

conformer	shape	ΔE (eV)
1	O1-C2-O3-C4 -13°; C2-O3-C4-C5 133°; C4-C5-C6-O7 171°; C5-C6-O7-H28 -73°; O1-C2-N19-C20 -1°; S11 on C12 equatorial; F17 on C16 axial; C4 on C18 axial	0.000
2	O1-C2-O3-C4 -3°; C2-O3-C4-C5 163°; C4-C5-C6-O7 75°; C5-C6-O7-H28 -83°; O1-C2-N19-C20 4°	0.099
3	O1-C2-O3-C4 3°; C2-O3-C4-C5 123°; C4-C5-C6-O7 58°; C5-C6-O7-H28 -169°; O1-C2-N19-C20 -174°; S11 on C12 equatorial; F17 on C16 axial; C4 on C18 axial	0.160
4	O1-C2-O3-C4 0°; C2-O3-C4-C5 80°; C4-C5-C6-O7 -61°; C5-C6-O7-H28 -178°; O1-C2-N19-C20 -176°; S11 on C12 equatorial; F17 on C16 axial; C4 on C18 axial	0.216
5	O1-C2-O3-C4 -3°; C2-O3-C4-C5 154°; C4-C5-C6-O7 64°; C5-C6-O7-H28 -78°; O1-C2-N19-C20 0°; S11 on C12 axial; F17 on C16 equatorial; C4 on C18 equatorial	0.270

O=C(O[C@H]1[C@H](CO)CNCS[C@@H]2CCN[C@@H](F)[C@H]12)n1cccn1:

conformer	shape	ΔE (eV)
1	O1-C2-O3-C4 -17°; C2-O3-C4-C5 136°; C4-C5-C6-O7 178°; C5-C6-O7-H28 -171°; O1-C2-N19-C20 -5°; S11 on C12 equatorial; F17 on C16 axial; C4 on C18 axial	0.000
2	O1-C2-O3-C4 -12°; C2-O3-C4-C5 136°; C4-C5-C6-O7 176°; C5-C6-O7-H28 -174°; O1-C2-N19-C20 176°; S11 on C12 equatorial; F17 on C16 axial; C4 on C18 axial	0.101
3	O1-C2-O3-C4 -3°; C2-O3-C4-C5 112°; C4-C5-C6-O7 56°; C5-C6-O7-H28 -84°; O1-C2-N19-C20 2°; S11 on C12 equatorial; F17 on C16 axial; C4 on C18 axial	0.105
4	O1-C2-O3-C4 152°; C2-O3-C4-C5 154°; C4-C5-C6-O7 89°; C5-C6-O7-H28 -58°; O1-C2-N19-C20 -23°; S11 on C12 equatorial; F17 on C16 axial; C4 on C18 axial	0.270
5	O1-C2-O3-C4 152°; C2-O3-C4-C5 151°; C4-C5-C6-O7 175°; C5-C6-O7-H28 -174°; O1-C2-N19-C20 -24°; S11 on C12 equatorial; F17 on C16 axial; C4 on C18 axial	0.282

O=C(N[C@H]1CCCNNC1)[C@H]1CCNCSC1:

conformer	shape	ΔE (eV)
1	O1-C2-N3-C4 7°; C2-N3-C4-C5 76°; O1-C2-C11-C12 -64°	0.000
2	O1-C2-N3-C4 4°; C2-N3-C4-C5 78°; O1-C2-C11-C12 112°	0.001
3	O1-C2-N3-C4 1°; C2-N3-C4-C5 -71°; O1-C2-C11-C12 -107°; hydrogen bond N9-H···O1 2.29 Å	0.138
4	O1-C2-N3-C4 -7°; C2-N3-C4-C5 151°; O1-C2-C11-C12 -47°	0.166
5	O1-C2-N3-C4 1°; C2-N3-C4-C5 79°; O1-C2-C11-C12 -48°	0.176